Geometry (calculated, gas phase, Å, at the energy minimum):

C#COCC[C@@](Cl)([C@H](C)CNN)n1nnc([C@@H](N)O)n1, C10H18ClN7O2:

38
C#COCC[C@@](Cl)([C@H](C)CNN)n1nnc([C@@H](N)O)n1
H 0.9018 5.3637 3.6067
O -1.2705 3.1935 1.7992
C -0.4689 3.9694 2.4668
H 3.0667 -0.4899 -1.5640
H 2.1320 -2.9567 -1.9265
O -1.8457 -3.4566 -1.6169
C -2.5247 -2.6130 -0.6787
H -2.3526 -3.0899 0.2823
H 1.8770 0.7030 -2.0940
C 2.0198 -0.1766 -1.4631
H -1.2727 1.6566 3.1733
C 3.0357 0.8589 0.5741
H 0.6002 -3.0321 -1.3344
H 3.2629 1.7811 0.0406
H 1.0185 1.8901 2.1376
N 1.4437 -2.4724 -1.3597
N 1.1045 -1.2083 -1.9294
H -4.1091 -1.8694 -1.7020
Cl 0.6493 2.6024 -0.5858
C 0.5205 1.0333 0.2385
H 2.9358 1.0927 1.6314
C 1.7916 0.1871 0.0049
N -3.9292 -2.4607 -0.9012
H 1.6109 -0.7509 0.5360
C 0.2718 4.6952 3.0782
N -1.2334 0.6028 -1.4718
H 3.8836 0.1848 0.4652
C 0.2477 1.2386 1.7301
N -0.6257 0.3124 -0.3395
H 0.3437 0.2628 2.2092
H 1.1321 -1.2424 -2.9408
C -1.1144 1.7904 2.1031
C -1.8738 -1.2696 -0.6949
H -4.3688 -3.3590 -1.0407
N -2.0462 -0.3979 -1.7083
H -1.9077 -3.0264 -2.4762
N -0.9863 -0.8510 0.1892
H -1.9198 1.3042 1.5612

Rotational constants (GHz): 0.493, 0.228, 0.180

C#COCC[C@@](Cl)([C@H](C)CNN)n1nnc([C@H](N)O)n1, C10H18ClN7O2:

38
C#COCC[C@@](Cl)([C@H](C)CNN)n1nnc([C@H](N)O)n1
N -2.2702 1.9557 -2.2520
H 2.6971 -3.1471 -0.2013
C 3.1347 -2.4729 2.8821
N -0.4772 -1.5302 1.0300
H 1.4681 -4.3677 -2.6679
C -0.5171 0.9355 0.9187
H -2.2433 0.2792 -0.9444
C -1.0872 3.3136 0.2243
H -0.1380 3.7543 0.5227
C -2.2080 1.3771 -0.9178
H 0.5440 -4.3278 -1.3093
C 1.5461 -2.6075 -1.6880
Cl -1.8380 0.7742 2.1072
C 2.6766 -1.4966 2.3484
N -3.4285 1.5666 -2.9843
H 2.0379 0.8964 3.2813
C -0.9375 1.8654 -0.2239
H 3.5459 -3.3271 3.3564
H -4.1780 2.1917 -2.7219
H -1.7868 3.3920 1.0562
N -0.2577 -0.4048 0.3708
O 2.1917 -0.4585 1.7314
C 0.6803 -1.8634 -0.7238
H 0.4735 2.3095 2.2145
H -3.7152 0.6250 -2.7273
H -3.0833 1.7157 -0.3611
C 1.3827 0.4076 2.5617
H -1.4791 3.8896 -0.6108
O 2.8237 -2.8198 -1.0983
H 1.7445 -1.9812 -2.5538
N 0.1024 -2.4728 0.3336
H -0.1191 1.8001 -0.9458
H -1.4767 1.6330 -2.7905
H 0.6457 -0.1968 3.0908
C 0.7418 1.4243 1.6423
H 1.4743 1.7158 0.8869
N 0.4758 -0.5569 -0.7275
N 0.8544 -3.7913 -2.1095

Rotational constants (GHz): 0.414, 0.245, 0.180

CS(=O)(=O)c1c[nH]c(CCC[C@@H]2CC[C@@H](N)C2)c1, C13H22N2O2S:

40
CS(=O)(=O)c1c[nH]c(CCC[C@@H]2CC[C@@H](N)C2)c1
H 1.3314 -0.9576 3.5338
C 1.0026 -2.2734 0.4737
C 0.4403 -0.7560 -3.5333
H 1.5052 1.9989 1.2117
H -0.0045 2.6135 2.9506
H 0.0210 0.5150 4.8749
C -0.1234 0.6240 3.7956
H 1.3425 2.2369 4.0117
C -0.3610 0.2603 -3.0726
H -2.0929 0.0632 3.8764
H 2.6003 -1.1159 1.3165
C -0.3519 -2.1436 -0.2340
H -0.2969 -1.4030 3.0071
C 1.6517 -0.9315 0.8032
C -2.3351 1.4483 -4.5875
H 0.9755 -0.8484 -4.4607
H -0.7347 -3.1397 -0.4696
N -1.5380 0.7898 3.4410
C 0.4273 -0.5869 3.0402
C -0.2817 -1.3165 -1.4723
H 1.0099 -2.5524 -2.6035
C 0.6835 1.8229 3.2502
C 0.7946 -0.0232 1.6687
H -2.3307 0.5870 -5.2487
H -1.8844 1.6707 3.7992
H -1.4404 0.5069 -1.1238
H -3.0117 1.3005 -3.7504
H -2.5946 2.3530 -5.1328
H 0.8604 -2.8537 1.3878
H -0.1345 0.2165 1.1464
C 1.4765 1.2936 2.0410
H -1.0786 -1.6802 0.4329
C -0.8194 -0.0902 -1.7695
O 0.1902 1.7442 -5.0885
S -0.7007 1.7040 -3.9643
H 2.5101 1.0854 2.3304
H 1.8947 -0.4097 -0.1267
N 0.4791 -1.7022 -2.5548
H 1.6850 -2.8552 -0.1525
O -0.7668 2.8044 -3.0477

Rotational constants (GHz): 0.617, 0.186, 0.162